Calculated conformers (isolated molecules, atoms numbered as in the SMILES, hydrogens last, from a machine-learned potential, ±0.4 kJ/mol)

N#C[C@](N)(CF)Oc1ccccc1:

conformer: shape | energy above the lowest (kJ/mol)
1: C2-C3-N4-H14 63°; C2-C3-C5-F6 171°; C2-C3-O7-C8 -74°; C3-O7-C8-C9 85° | 0.0
2: C2-C3-N4-H14 54°; C2-C3-C5-F6 -61°; C2-C3-O7-C8 -62°; C3-O7-C8-C9 -94° | 7.2
3: C2-C3-N4-H14 -176°; C2-C3-C5-F6 69°; C2-C3-O7-C8 -52°; C3-O7-C8-C9 167° | 10.9
4: C2-C3-N4-H14 65°; C2-C3-C5-F6 -51°; C2-C3-O7-C8 -64°; C3-O7-C8-C9 -96° | 13.8

CC#CC1=C[C@H]1OC:

conformer: shape; energy above the lowest (kJ/mol)
1: C5-C6-O7-C8 150°; 0.0
2: C5-C6-O7-C8 149°; 0.0
3: C5-C6-O7-C8 150°; 0.0
4: C5-C6-O7-C8 -88°; 2.6

C=CCc1nccc(CO)n1:

conformer: shape | energy above the lowest (kJ/mol)
1: C1-C2-C3-C4 -118°; C2-C3-C4-N5 -83°; C7-C8-C9-O10 178°; C8-C9-O10-H21 0°; hydrogen bond O10-H···N11 1.99 Å | 0.0
2: C1-C2-C3-C4 -117°; C2-C3-C4-N5 106°; C7-C8-C9-O10 180°; C8-C9-O10-H21 0°; hydrogen bond O10-H···N11 1.99 Å | 0.0
3: C1-C2-C3-C4 0°; C2-C3-C4-N5 -93°; C7-C8-C9-O10 177°; C8-C9-O10-H21 3°; hydrogen bond O10-H···N11 1.99 Å | 2.4

COc1c([P@](C)C(C)(C)B(O)O)n[nH]c1S:

1: C1-O2-C3-C4 -11°; C3-C4-P5-C6 -123°; C4-P5-C7-C8 -163°; P5-C7-B10-O11 123°; C7-B10-O11-H29 179°; hydrogen bond O12-H···N13 1.80 Å | 0.0
2: C1-O2-C3-C4 -149°; C3-C4-P5-C6 -57°; C4-P5-C7-C8 47°; P5-C7-B10-O11 -114°; C7-B10-O11-H29 -180°; hydrogen bond O12-H···N13 1.84 Å | 3.1
3: C1-O2-C3-C4 179°; C3-C4-P5-C6 -166°; C4-P5-C7-C8 -81°; P5-C7-B10-O11 -95°; C7-B10-O11-H29 2° | 10.9
4: C1-O2-C3-C4 -142°; C3-C4-P5-C6 -168°; C4-P5-C7-C8 -77°; P5-C7-B10-O11 -94°; C7-B10-O11-H29 177° | 13.7
5: C1-O2-C3-C4 77°; C3-C4-P5-C6 -174°; C4-P5-C7-C8 60°; P5-C7-B10-O11 -73°; C7-B10-O11-H29 176° | 19.5